## Conformers (computed, gas phase, atoms numbered as in the SMILES, hydrogens last, ±0.1 kcal/mol)

### CC#CCOCOCC(C)C

conformer  shape                                                                                      ΔE (kcal/mol)
1          C3-C4-O5-C6 66°; C4-O5-C6-O7 64°; O5-C6-O7-C8 67°; C6-O7-C8-C9 -177°; O7-C8-C9-C10 63°     0.00
2          C3-C4-O5-C6 91°; C4-O5-C6-O7 -61°; O5-C6-O7-C8 -66°; C6-O7-C8-C9 174°; O7-C8-C9-C10 -173°  0.28
3          C3-C4-O5-C6 177°; C4-O5-C6-O7 65°; O5-C6-O7-C8 65°; C6-O7-C8-C9 174°; O7-C8-C9-C10 -62°    0.87
4          C3-C4-O5-C6 175°; C4-O5-C6-O7 64°; O5-C6-O7-C8 65°; C6-O7-C8-C9 170°; O7-C8-C9-C10 -62°    0.91

### CC#CCOCOC[C@@H]1CO1

conformer  shape                                                                                     ΔE (kcal/mol)
1          C3-C4-O5-C6 65°; C4-O5-C6-O7 64°; O5-C6-O7-C8 66°; C6-O7-C8-C9 -174°; O7-C8-C9-C10 153°   0.00
2          C3-C4-O5-C6 66°; C4-O5-C6-O7 65°; O5-C6-O7-C8 62°; C6-O7-C8-C9 70°; O7-C8-C9-C10 -103°    0.57
3          C3-C4-O5-C6 -92°; C4-O5-C6-O7 60°; O5-C6-O7-C8 68°; C6-O7-C8-C9 95°; O7-C8-C9-C10 21°     1.00
4          C3-C4-O5-C6 174°; C4-O5-C6-O7 63°; O5-C6-O7-C8 64°; C6-O7-C8-C9 -176°; O7-C8-C9-C10 152°  1.05
5          C3-C4-O5-C6 177°; C4-O5-C6-O7 -66°; O5-C6-O7-C8 -66°; C6-O7-C8-C9 87°; O7-C8-C9-C10 141°  1.24

### CC#CCOCOCC=O

conformer  shape                                                                                        ΔE (kcal/mol)
1          C3-C4-O5-C6 -65°; C4-O5-C6-O7 -67°; O5-C6-O7-C8 -66°; C6-O7-C8-C9 -178°; O7-C8-C9-O10 178°   0.00
2          C3-C4-O5-C6 66°; C4-O5-C6-O7 68°; O5-C6-O7-C8 68°; C6-O7-C8-C9 77°; O7-C8-C9-O10 -5°         0.17
3          C3-C4-O5-C6 -170°; C4-O5-C6-O7 74°; O5-C6-O7-C8 67°; C6-O7-C8-C9 -80°; O7-C8-C9-O10 164°     0.81
4          C3-C4-O5-C6 -94°; C4-O5-C6-O7 63°; O5-C6-O7-C8 65°; C6-O7-C8-C9 75°; O7-C8-C9-O10 -4°        1.01
5          C3-C4-O5-C6 180°; C4-O5-C6-O7 -68°; O5-C6-O7-C8 -64°; C6-O7-C8-C9 -172°; O7-C8-C9-O10 -179°  1.17

### CC#CCOCOCP(C)C

conformer  shape                                                                                        ΔE (kcal/mol)
1          C3-C4-O5-C6 -64°; C4-O5-C6-O7 -64°; O5-C6-O7-C8 -68°; C6-O7-C8-P9 174°; O7-C8-P9-C10 -52°    0.00
2          C3-C4-O5-C6 178°; C4-O5-C6-O7 65°; O5-C6-O7-C8 67°; C6-O7-C8-P9 -177°; O7-C8-P9-C10 -49°     1.07
3          C3-C4-O5-C6 66°; C4-O5-C6-O7 65°; O5-C6-O7-C8 67°; C6-O7-C8-P9 -174°; O7-C8-P9-C10 -73°      1.42
4          C3-C4-O5-C6 92°; C4-O5-C6-O7 -62°; O5-C6-O7-C8 -67°; C6-O7-C8-P9 -81°; O7-C8-P9-C10 -177°    2.45
5          C3-C4-O5-C6 179°; C4-O5-C6-O7 -66°; O5-C6-O7-C8 -65°; C6-O7-C8-P9 -180°; O7-C8-P9-C10 -172°  2.47

### CC#CCOCOC[N+](=O)[O-]

conformer  shape                                                                                       ΔE (kcal/mol)
1          C3-C4-O5-C6 64°; C4-O5-C6-O7 69°; O5-C6-O7-C8 66°; C6-O7-C8-N9 83°; O7-C8-N9-O10 -8°        0.00
2          C3-C4-O5-C6 -64°; C4-O5-C6-O7 -69°; O5-C6-O7-C8 -67°; C6-O7-C8-N9 -84°; O7-C8-N9-O10 -170°  0.00
3          C3-C4-O5-C6 69°; C4-O5-C6-O7 77°; O5-C6-O7-C8 63°; C6-O7-C8-N9 -90°; O7-C8-N9-O10 -22°      0.11
4          C3-C4-O5-C6 180°; C4-O5-C6-O7 70°; O5-C6-O7-C8 65°; C6-O7-C8-N9 84°; O7-C8-N9-O10 170°      1.13
5          C3-C4-O5-C6 -70°; C4-O5-C6-O7 88°; O5-C6-O7-C8 59°; C6-O7-C8-N9 -102°; O7-C8-N9-O10 -59°    4.28

### CC#CCOCOCc1ccc([N+](=O)[O-])cc1

conformer  shape                                                                                     ΔE (kcal/mol)
1          C3-C4-O5-C6 -88°; C4-O5-C6-O7 62°; O5-C6-O7-C8 64°; C6-O7-C8-C9 -165°; O7-C8-C9-C10 2°    0.00
2          C3-C4-O5-C6 -160°; C4-O5-C6-O7 71°; O5-C6-O7-C8 63°; C6-O7-C8-C9 -86°; O7-C8-C9-C10 125°  0.17
3          C3-C4-O5-C6 66°; C4-O5-C6-O7 67°; O5-C6-O7-C8 64°; C6-O7-C8-C9 69°; O7-C8-C9-C10 54°      0.97
4          C3-C4-O5-C6 65°; C4-O5-C6-O7 66°; O5-C6-O7-C8 64°; C6-O7-C8-C9 175°; O7-C8-C9-C10 158°    1.01
5          C3-C4-O5-C6 -65°; C4-O5-C6-O7 -68°; O5-C6-O7-C8 -62°; C6-O7-C8-C9 95°; O7-C8-C9-C10 67°   1.19